## Calculated isomers (isolated molecules, 298.15 K, machine-learned potential, ±0.3 kcal/mol)

### C5H8BNO3

isomer	enthalpy above the lowest of these (kcal/mol)
CNc1ccc(B(O)O)o1	0.0
C#C[C@H]1C[C@]1(NO)B(O)O	76.4

### C16H18ClF3N4

isomer	enthalpy above the lowest of these (kcal/mol)
Cc1cc2c(C)ncnc2c([C@H](C)[C@H]2C[C@H](C(F)(F)F)N[C@H]2Cl)n1	0.0
Cc1cc2c(C)ncnc2c([C@H](C)[C@@H]2C[C@H](C(F)(F)F)N[C@H]2Cl)n1	1.4
Cc1cc2c(C)ncnc2c([C@H](C)[C@H]2C[C@@H](C(F)(F)F)N[C@H]2Cl)n1	2.1
Cc1cc2c(C)ncnc2c([C@H](C)[C@H]2C[C@H](C(F)(F)F)N[C@@H]2Cl)n1	3.3

### C8H17BO3S

isomer	enthalpy above the lowest of these (kcal/mol)
CO[C@H]1CC[C@@H](B(O)O)CC[C@@H]1S	0.0
CO[C@H]1CC[C@H](B(O)O)CC[C@H]1S	0.2
CO[C@H]1CC[C@H](B(O)O)CC[C@@H]1S	0.5
CO[C@H]1CC[C@@H](B(O)O)CC[C@H]1S	1.8

### C5H6FNO

isomer	enthalpy above the lowest of these (kcal/mol)
N#C[C@H]1CO[C@H](F)C1	0.0
CNc1coc(F)c1	19.6

### C10H11NO3

isomer	enthalpy above the lowest of these (kcal/mol)
Cc1ccc(/C=C/OC[N+](=O)[O-])cc1	0.0
Cc1ccc(/C=C\OC[N+](=O)[O-])cc1	0.2

### C12H11ClF3O4P

isomer	enthalpy above the lowest of these (kcal/mol)
COC(=O)[C@H](C=O)[P@@](C)c1cccc(Cl)c1OC(F)(F)F	0.0
COC(=O)[C@H](C=O)[P@](C)c1cccc(Cl)c1OC(F)(F)F	0.1